Calculated positions (Å) and forces (eV/Å, ±0.009), a distorted molecule. Atoms in the order of the SMILES, hydrogens last

# COP(=O)(OC)OC/C=C/CSC

Energy above the relaxed shape: 5.904 eV

atom,x (Å),y (Å),z (Å),Fx (eV/Å),Fy (eV/Å),Fz (eV/Å)
C1,2.089,1.292,0.859,-1.364,-1.944,2.480
O2,2.320,-0.200,0.807,-1.604,1.303,1.679
P3,0.988,-1.103,0.803,-2.890,-0.765,-2.258
O4,-0.447,-0.760,1.400,5.562,-0.441,-1.696
O5,1.535,-2.544,1.183,1.561,1.076,2.870
C6,1.864,-2.662,2.713,-9.878,-5.130,-2.966
O7,0.974,-1.420,-0.854,-2.907,1.303,2.203
C8,-0.491,-1.622,-1.274,6.005,-1.338,-6.056
C9,-1.164,-0.484,-1.844,2.359,4.513,0.792
C10,-0.588,0.828,-1.995,0.032,-7.313,0.611
C11,-1.433,1.902,-2.440,-0.759,-1.492,3.163
S12,-1.387,2.985,-1.078,0.003,2.706,3.006
C13,-2.162,1.973,0.422,-5.113,6.853,-5.399
H14,2.860,1.787,1.417,0.526,-0.245,0.107
H15,1.101,1.527,1.325,0.790,-0.404,-0.272
H16,2.047,1.552,-0.117,0.106,1.236,-2.910
H17,0.694,-2.425,3.119,3.343,-0.238,-0.470
H18,1.824,-3.805,2.830,1.061,1.976,-0.012
H19,2.508,-2.103,3.187,3.866,2.886,1.487
H20,-0.878,-2.254,-0.608,-2.234,-1.897,2.654
H21,-0.217,-2.357,-2.293,-1.013,1.559,2.636
H22,-2.175,-0.693,-2.044,-1.295,0.220,-0.352
H23,0.542,0.851,-1.831,-1.886,0.583,-0.226
H24,-0.933,2.264,-3.224,0.890,2.459,-3.299
H25,-2.463,1.651,-2.492,-0.676,-0.642,-1.185
H26,-1.605,1.249,0.474,5.299,-7.919,1.061
H27,-3.157,1.845,0.014,-0.140,-0.841,0.181
H28,-2.278,2.562,1.241,0.353,1.938,2.173